Reaction thermochemistry (calculated, gas phase, 298.15 K, machine-learned potential, ±2 kJ/mol):

reaction: ΔH (kJ/mol)
C=CC(Cl)SC#N + water, O -> C=CC(O)SC#N + hydrogen chloride, Cl: 1
C=CC(Cl)SC#N + hydrogen chloride, Cl -> CC(Cl)C(Cl)SC#N: -66
C=CC(Cl)SC#N + chlorine, ClCl -> C=CC(Cl)(Cl)SC#N + hydrogen chloride, Cl: -97
C=CC(Cl)SC#N + bromine, BrBr -> N#CSC(Cl)C(Br)CBr: -106
C=CC(Cl)SC#N + water, O -> N#CSC(Cl)CCO: -46
C=CC(Cl)SC#N + hydrogen chloride, Cl -> N#CSC(Cl)CCCl: -67
C=CC(Cl)SC#N + water, O -> CC(O)C(Cl)SC#N: -57
C=CC(Cl)SC#N + methane, C -> propene, C=CC + N#CSCCl: 22